Conformers, calculated (isolated molecules, atoms numbered as in the SMILES, hydrogens last, ±0.1 kcal/mol)

C1CO[C@@]2(C[C@H]3CCNC3)CSC[C@@H]2C1

conformer,shape,energy above the lowest (kcal/mol)
1,O3-C4-C5-C6 46°; C4-C5-C6-C7 81°; C5 on C4 axial; C11 on C4 equatorial; C13 on C14 equatorial,0.00
2,O3-C4-C5-C6 39°; C4-C5-C6-C7 67°; C5 on C4 axial; C11 on C4 equatorial; C13 on C14 equatorial,0.57
3,O3-C4-C5-C6 71°; C4-C5-C6-C7 -43°; C5 on C4 axial; C11 on C4 equatorial; C13 on C14 equatorial,2.47
4,O3-C4-C5-C6 152°; C4-C5-C6-C7 166°; C5 on C4 axial; C11 on C4 equatorial; C13 on C14 equatorial,4.04
5,O3-C4-C5-C6 158°; C4-C5-C6-C7 90°; C5 on C4 axial; C11 on C4 equatorial; C13 on C14 equatorial,4.26

CN[C@@](C)(C(=O)Cc1nnn(C(=O)Nc2nnns2)n1)C(F)(F)F

conformer,shape,energy above the lowest (kcal/mol)
1,C1-N2-C3-C4 -54°; N2-C3-C5-O6 21°; C3-C5-C7-C8 179°; C5-C7-C8-N9 89°; N10-N11-C12-O13 180°,0.00
2,C1-N2-C3-C4 -54°; N2-C3-C5-O6 22°; C3-C5-C7-C8 -175°; C5-C7-C8-N9 87°; N10-N11-C12-O13 -180°,0.00
3,C1-N2-C3-C4 -60°; N2-C3-C5-O6 -105°; C3-C5-C7-C8 -161°; C5-C7-C8-N9 -97°; N10-N11-C12-O13 -179°,0.45
4,C1-N2-C3-C4 -49°; N2-C3-C5-O6 -144°; C3-C5-C7-C8 175°; C5-C7-C8-N9 -89°; N10-N11-C12-O13 -2°,0.50
5,C1-N2-C3-C4 70°; N2-C3-C5-O6 31°; C3-C5-C7-C8 -175°; C5-C7-C8-N9 84°; N10-N11-C12-O13 179°,0.69

CO[C@@](O)(C[S@@](C)=O)P(C)C

conformer,shape,energy above the lowest (kcal/mol)
1,C1-O2-C3-O4 45°; O2-C3-O4-H15 75°; O2-C3-C5-S6 -56°; C3-C5-S6-C7 -164°; O2-C3-P9-C10 -71°; hydrogen bond O4-H···O8 1.82 Å,0.00
2,C1-O2-C3-O4 62°; O2-C3-O4-H15 70°; O2-C3-C5-S6 -52°; C3-C5-S6-C7 -165°; O2-C3-P9-C10 -169°; hydrogen bond O4-H···O8 1.86 Å,0.64
3,C1-O2-C3-O4 13°; O2-C3-O4-H15 75°; O2-C3-C5-S6 -55°; C3-C5-S6-C7 -161°; O2-C3-P9-C10 172°; hydrogen bond O4-H···O8 1.82 Å,1.78
4,C1-O2-C3-O4 -46°; O2-C3-O4-H15 98°; O2-C3-C5-S6 -136°; C3-C5-S6-C7 -62°; O2-C3-P9-C10 60°; hydrogen bond O4-H···O8 1.78 Å,2.50
5,C1-O2-C3-O4 -180°; O2-C3-O4-H15 71°; O2-C3-C5-S6 -49°; C3-C5-S6-C7 -165°; O2-C3-P9-C10 167°; hydrogen bond O4-H···O8 1.88 Å,2.76